Acidities of COC(=O)c1cc2cccc(C)c2[nH]1, computed (isolated molecules, 298.15 K, machine-learned potential, ±0.03 eV)

{"ion_formed": "COC(=O)c1cc2cccc(C)c2[n-]1", "atom": "N", "deprotonation_enthalpy_ev": 14.934}